## Proton affinities (computed, gas phase, 298.15 K, from a machine-learned potential, ±0.6 kcal/mol)

### CC(=O)CCc1cccc(P(C)C)c1

| ion formed | atom | proton affinity (kcal/mol) |
| --- | --- | --- |
| CC(=O)CCc1cccc([PH+](C)C)c1 | P | 236.4 |
| CC(=[OH+])CCc1cccc(P(C)C)c1 | O | 207.1 |

### CC(=O)Cc1cccc(CC(F)(F)F)c1

| ion formed | atom | proton affinity (kcal/mol) |
| --- | --- | --- |
| CC(=[OH+])Cc1cccc(CC(F)(F)F)c1 | O | 203.7 |

### CC(=O)Cc1cccc(OC(C)=O)c1

| ion formed | atom | proton affinity (kcal/mol) |
| --- | --- | --- |
| CC(=O)Cc1cccc(OC(C)=[OH+])c1 | O | 209.8 |
| CC(=O)Oc1cccc(CC(C)=[OH+])c1 | O | 209.5 |